## Calculated reaction thermochemistry (gas phase, 298.15 K, from a machine-learned potential, ±4 kJ/mol)

| reaction | ΔH (kJ/mol) | ΔG (kJ/mol) |
| --- | --- | --- |
| O=C(CS)Nc1cccc(S)c1 + chlorine (ClCl) → O=C(CS)Nc1cc(S)ccc1Cl + hydrogen chloride (Cl) | -124 | -121 |
| O=C(C[N+](=O)[O-])Nc1cccc(Br)c1 + methane (C) → CC(=O)Nc1cccc(Br)c1 + nitromethane (C[N+](=O)[O-]) | 2 | -14 |
| O=C(C[N+](=O)[O-])Nc1cccc(C(=O)O)c1 + methanol (CO) → COC(=O)c1cccc(NC(=O)C[N+](=O)[O-])c1 + water (O) | -21 | -16 |
| O=C(C[N+](=O)[O-])Nc1cccc(C(F)(F)F)c1 + chlorine (ClCl) → O=C(Nc1cccc(C(F)(F)F)c1)C(Cl)[N+](=O)[O-] + hydrogen chloride (Cl) | -89 | -86 |